Computed positions (Å), a relaxed molecule. Atoms in the order of the SMILES, hydrogens last

# C=CCN/C=C\c1ccncc1

Double bonds: C1=C2, C5=C6
Aromatic bonds: C7:C8, C7:C12, C8:C9, C9:N10, N10:C11, C11:C12

Angles: C1–C2–C3 125°, C2–C3–N4 115°, C3–N4–C5 118°, N4–C5–C6 128°, C5–C6–C7 127°, C6–C7–C8 120°, C6–C7–C12 124°, C8–C7–C12 116°, C7–C8–C9 120°, C8–C9–N10 124°, C9–N10–C11 116°, N10–C11–C12 124°, C7–C12–C11 119°

atom x y z
C1 2.291 1.626 -0.932
C2 2.762 1.792 0.302
C3 2.147 1.209 1.545
N4 0.952 0.417 1.337
C5 1.098 -0.848 0.810
C6 0.194 -1.575 0.125
C7 -1.152 -1.160 -0.258
C8 -1.735 -1.670 -1.424
C9 -3.006 -1.262 -1.796
N10 -3.747 -0.393 -1.099
C11 -3.202 0.073 0.025
C12 -1.936 -0.270 0.484
H13 2.781 2.083 -1.777
H14 1.414 1.024 -1.130
H15 3.650 2.394 0.461
H16 1.907 2.017 2.240
H17 2.879 0.582 2.057
H18 0.175 0.941 0.964
H19 2.073 -1.282 0.997
H20 0.521 -2.544 -0.224
H21 -1.192 -2.374 -2.040
H22 -3.456 -1.646 -2.703
H23 -3.815 0.758 0.599
H24 -1.600 0.110 1.438